Computed vibrations of CP(C)[C@H]1CCC[C@@H](B(O)O)C1, C8H18BO2P (gas phase, harmonic)

Vibrational wavenumbers, cm⁻¹: 25, 42, 90, 104, 113, 171, 198, 202, 229, 240, 268, 298, 317, 323, 365, 425, 444, 467, 516, 538, 586, 658, 688, 726, 757, 788, 824, 856, 869, 871, 875, 913, 944, 950, 964, 995, 1026, 1033, 1062, 1094, 1119, 1121, 1144, 1154, 1240, 1246, 1294, 1299, 1312, 1326, 1330, 1340, 1370, 1371, 1381, 1386, 1399, 1431, 1466, 1471, 1476, 1485, 1486, 1490, 1493, 1506, 2978, 2979, 2993, 3005, 3014, 3020, 3021, 3023, 3042, 3072, 3076, 3092, 3110, 3110, 3130, 3131, 3854, 3882
Zero-point energy: 685 kJ/mol
Entropy at 298.15 K (vibrations below 60 cm^-1 counted as 60): 491.7 J/(mol K)
Rotational constants (GHz): 1.337, 0.441, 0.350